Heats of reaction (calculated, gas phase, 298.15 K, ±0.7 kcal/mol):

reaction	type	reaction enthalpy (kcal/mol)	Gibbs energy of reaction (kcal/mol)
N#Cc1ccc([N+](=O)[O-])s1 + chlorine, ClCl = N#Cc1sc([N+](=O)[O-])cc1Cl + hydrogen chloride, Cl	chlorination of the aromatic ring	-25.3	-24.9
N#Cc1ccc([N+](=O)[O-])s1 + nitric acid, O[N+](=O)[O-] = N#Cc1cc([N+](=O)[O-])c([N+](=O)[O-])s1 + water, O	nitration of the aromatic ring with nitric acid	-15.1	-13.9
N#Cc1ccc([N+](=O)[O-])s1 + water, O = NC(=O)c1ccc([N+](=O)[O-])s1	addition of water to the C≡N bond	-20.8	-9.6
N#Cc1ccc([N+](=O)[O-])s1 + methane, C = hydrogen cyanide, C#N + Cc1ccc([N+](=O)[O-])s1	exchange of groups with methane	3.6	2.7
N#Cc1ccc([N+](=O)[O-])s1 + chlorine, ClCl = N#Cc1cc(Cl)c([N+](=O)[O-])s1 + hydrogen chloride, Cl	chlorination of the aromatic ring	-22.5	-22.0
N#Cc1ccc([N+](=O)[O-])s1 + nitric acid, O[N+](=O)[O-] = N#Cc1sc([N+](=O)[O-])cc1[N+](=O)[O-] + water, O	nitration of the aromatic ring with nitric acid	-20.8	-19.5
N#Cc1ccc([N+](=O)[O-])s1 + 3 hydrogen, [H][H] = N#Cc1ccc(N)s1 + 2 water, O	reduction of the nitro group with hydrogen	-113.5	-110.5